Proton affinities, calculated (isolated molecules, 298.15 K, ±0.03 eV)

O=C(C[N+](=O)[O-])Nc1cccc(O)c1:

ion formed: atom; proton affinity (eV)
- O=[N+]([O-])CC(=[OH+])Nc1cccc(O)c1: O; 8.785
- O=C(C[N+](=O)[O-])Nc1cccc([OH2+])c1: O; 7.725

O=C(C[N+](=O)[O-])Nc1cccc(S)c1:

- O=[N+]([O-])CC(=[OH+])Nc1cccc(S)c1: O; 8.740
- O=C(C[N+](=O)[O-])Nc1cccc([SH2+])c1: S; 8.222

O=C(C[N+](=O)[O-])Nc1cccc([N+](=O)[O-])c1:

- O=[N+]([O-])CC(=[OH+])Nc1cccc([N+](=O)[O-])c1: O; 8.460

O=C(Cc1ccccc1)Nc1cccc(CO)c1:

- OCc1cccc(NC(=[OH+])Cc2ccccc2)c1: O; 9.488
- O=C(Cc1ccccc1)Nc1cccc(C[OH2+])c1: O; 8.533